Conformers, computed (isolated molecules, atoms numbered as in the SMILES, hydrogens last, from a machine-learned potential, ±0.4 kJ/mol)

C[Si](C)(C)[C@@H]1CCC[C@H]1C(F)F:

conformer  shape                                 relative energy (kJ/mol)
1          C1-Si2-C5-C6 61°; C8-C9-C10-F11 -66°  0.00
2          C1-Si2-C5-C6 80°; C8-C9-C10-F11 -56°  4.95

C[Si](C)(C)[C@@H]1CCC[C@H]1F:

conformer  shape               relative energy (kJ/mol)
1          C1-Si2-C5-C6 -174°  0.00
2          C1-Si2-C5-C6 -58°   7.31

C[Si](C)(C)[C@@H]1CCC[C@@H]1O[C@H]1CCCCc2cccc(C(F)F)c21:

conformer  shape                                                                               relative energy (kJ/mol)
1          C1-Si2-C5-C6 -83°; C8-C9-O10-C11 93°; C9-O10-C11-C12 159°; C19-C20-C21-F22 105°     0.00
2          C1-Si2-C5-C6 -157°; C8-C9-O10-C11 154°; C9-O10-C11-C12 171°; C19-C20-C21-F22 -124°  3.26
3          C1-Si2-C5-C6 48°; C8-C9-O10-C11 56°; C9-O10-C11-C12 59°; C19-C20-C21-F22 110°       6.76
4          C1-Si2-C5-C6 60°; C8-C9-O10-C11 154°; C9-O10-C11-C12 170°; C19-C20-C21-F22 107°     8.01

C[Si](C)(C)[C@@H]1CCC[C@H]1O[C@@H]1CCCCc2cccc(C(F)F)c21:

conformer  shape                                                                               relative energy (kJ/mol)
1          C1-Si2-C5-C6 67°; C8-C9-O10-C11 -173°; C9-O10-C11-C12 -158°; C19-C20-C21-F22 79°    0.00
2          C1-Si2-C5-C6 -173°; C8-C9-O10-C11 -73°; C9-O10-C11-C12 -90°; C19-C20-C21-F22 -29°   6.05
3          C1-Si2-C5-C6 -54°; C8-C9-O10-C11 -76°; C9-O10-C11-C12 -92°; C19-C20-C21-F22 -27°    6.14
4          C1-Si2-C5-C6 -43°; C8-C9-O10-C11 -74°; C9-O10-C11-C12 -156°; C19-C20-C21-F22 -116°  7.05

C[Si](C)(C)[C@@H]1CCC[C@H]1O[C@H]1CCCCc2cccc(C(F)F)c21:

conformer  shape                                                                             relative energy (kJ/mol)
1          C1-Si2-C5-C6 174°; C8-C9-O10-C11 -76°; C9-O10-C11-C12 155°; C19-C20-C21-F22 105°  0.00
2          C1-Si2-C5-C6 -61°; C8-C9-O10-C11 -157°; C9-O10-C11-C12 160°; C19-C20-C21-F22 5°   0.45
3          C1-Si2-C5-C6 57°; C8-C9-O10-C11 -79°; C9-O10-C11-C12 109°; C19-C20-C21-F22 -124°  3.24

C[Si](C)(C)[C@@H]1CCC[C@@H]1S(C)(=O)=O:

conformer  shape                                   relative energy (kJ/mol)
1          C1-Si2-C5-C6 -180°; C8-C9-S10-C11 60°   0.00
2          C1-Si2-C5-C6 -167°; C8-C9-S10-C11 65°   3.78
3          C1-Si2-C5-C6 -180°; C8-C9-S10-C11 -61°  4.69
4          C1-Si2-C5-C6 -174°; C8-C9-S10-C11 159°  10.71
5          C1-Si2-C5-C6 61°; C8-C9-S10-C11 -43°    20.81